**Calculated enthalpies of isomers (isolated molecules, 298.15 K)**

**C8H13F2N3O3 (±3 kJ/mol)**

| isomer | ΔH relative to the lowest isomer listed (kJ/mol) |
| --- | --- |
| O=[N+]([O-])[C@]1(NO)[C@@H](C(F)F)C[C@@H]2NCC[C@@H]21 | 107 |
| CO[C@@]1(C(F)(F)C#N)CN[C@@](C)(NO)OC1 | 0 |

**C15H21N3OS2 (±1.3 kJ/mol)**

| isomer | ΔH relative to the lowest isomer listed (kJ/mol) |
| --- | --- |
| O=C(N[C@@H]1Cc2snc(S)c21)N1CCC[C@@H]2CCCC[C@H]21 | 5 |
| O=C(N[C@@H]1Cc2snc(S)c21)N1CCC[C@@H]2CCCC[C@@H]21 | 4 |
| O=C(N[C@@H]1Cc2snc(S)c21)N1CCC[C@H]2CCCC[C@H]21 | 1 |
| O=C(N[C@@H]1Cc2snc(S)c21)N1CCC[C@H]2CCCC[C@@H]21 | 0 |

**C12H11N3O2 (±1.1 kJ/mol)**

| isomer | ΔH relative to the lowest isomer listed (kJ/mol) |
| --- | --- |
| Cc1cc2c(/C=N\O)ccnc2cc1/C=N\O | 20 |
| Cc1cc2c(/C=N/O)ccnc2cc1/C=N\O | 11 |
| Cc1cc2c(/C=N\O)ccnc2cc1/C=N/O | 9 |
| Cc1cc2c(/C=N/O)ccnc2cc1/C=N/O | 0 |